Relaxed molecules: computed positions (nm); atoms in the order of the SMILES, hydrogens last

atom x y z
C1 0.1127 0.2271 -0.1202
C2 0.0466 0.2053 -0.0064
C3 0.0294 0.0714 0.0596
C4 0.1320 -0.0305 0.0184
C5 0.1034 -0.1589 -0.0042
C6 -0.0347 -0.2158 0.0078
C7 -0.1274 -0.1226 0.0850
C8 -0.1138 0.0200 0.0353
O9 -0.1470 0.0186 -0.1025
H10 0.1177 0.3259 -0.1636
H11 0.1642 0.1471 -0.1717
H12 -0.0042 0.2884 0.0416
H13 0.0379 0.0875 0.1678
H14 0.2342 0.0040 0.0090
H15 0.1832 -0.2261 -0.0336
H16 -0.0749 -0.2331 -0.0923
H17 -0.0303 -0.3131 0.0569
H18 -0.1022 -0.1246 0.1912
H19 -0.2311 -0.1548 0.0747
H20 -0.1834 0.0852 0.0893
H21 -0.1120 0.0989 -0.1423

Bonds of each atom but hydrogen, with their lengths:
C1: C2 0.1334, H10 0.1080, H11 0.1082
C2: C1 0.1334, C3 0.1503, H12 0.1086
C3: C2 0.1503, C4 0.1504, C8 0.1541, H13 0.1097
C4: C3 0.1504, C5 0.1335, H14 0.1083
C5: C4 0.1335, C6 0.1498, H15 0.1084
C6: C5 0.1498, C7 0.1524, H16 0.1092, H17 0.1091
C7: C6 0.1524, C8 0.1516, H18 0.1092, H19 0.1091
C8: C3 0.1541, C7 0.1516, O9 0.1417, H20 0.1096
O9: C8 0.1417, H21 0.0962

Double bonds: C1=C2, C4=C5

SMILES: C=C[C@@H]1C=CCC[C@@H]1O

atom x y z
C1 0.0262 -0.0143 0.3321
C2 0.0598 0.0176 0.2063
C3 0.1244 -0.0871 0.1200
O4 0.0555 -0.1106 -0.0039
C5 -0.0749 -0.1400 0.0065
C6 -0.1549 -0.1464 -0.1005
S7 -0.1016 -0.1084 -0.2629
C8 0.0164 -0.2345 -0.2997
O9 -0.2153 -0.1270 -0.3482
O10 -0.0318 0.0169 -0.2629
C11 0.0408 0.1507 0.1486
C12 0.0478 0.1880 0.0165
C13 0.0216 0.3262 -0.0031
C14 -0.0042 0.3917 0.1138
S15 0.0028 0.2865 0.2485
H16 0.0436 -0.1139 0.3703
H17 -0.0177 0.0578 0.3998
H18 0.2238 -0.0556 0.0890
H19 0.1320 -0.1808 0.1753
H20 -0.1130 -0.1594 0.1062
H21 -0.2587 -0.1735 -0.0911
H22 0.0531 -0.2128 -0.3998
H23 -0.0336 -0.3309 -0.2974
H24 0.0968 -0.2289 -0.2270
H25 0.0663 0.1192 -0.0645
H26 0.0215 0.3739 -0.0998
H27 -0.0267 0.4960 0.1281

Bonds of each atom but hydrogen, with their lengths:
C1: C2 0.1341, H16 0.1081, H17 0.1082
C2: C1 0.1341, C3 0.1503, C11 0.1463
C3: C2 0.1503, O4 0.1437, H18 0.1088, H19 0.1091
O4: C3 0.1437, C5 0.1341
C5: O4 0.1341, C6 0.1338, H20 0.1085
C6: C5 0.1338, S7 0.1751, H21 0.1077
S7: C6 0.1751, C8 0.1766, O9 0.1434, O10 0.1434
C8: S7 0.1766, H22 0.1088, H23 0.1086, H24 0.1085
O9: S7 0.1434
O10: S7 0.1434
C11: C2 0.1463, C12 0.1374, S15 0.1728
C12: C11 0.1374, C13 0.1420, H25 0.1079
C13: C12 0.1420, C14 0.1365, H26 0.1078
C14: C13 0.1365, S15 0.1711, H27 0.1077
S15: C11 0.1728, C14 0.1711

Double bonds: C1=C2, C5=C6, S7=O9, S7=O10
Aromatic bonds: C11:C12, C11:S15, C12:C13, C13:C14, C14:S15

C5=C6 Z: O4 and S7 on the same side

SMILES: C=C(CO/C=C\S(C)(=O)=O)c1cccs1

atom x y z
N1 0.2295 -0.2241 0.1175
C2 0.1040 -0.1592 0.1209
O3 0.0940 -0.0609 0.0128
C4 -0.0210 0.0068 0.0085
O5 -0.1103 -0.0088 0.0889
C6 -0.0265 0.1023 -0.1077
C7 -0.1455 0.1962 -0.0976
O8 -0.2685 0.1272 -0.1035
H9 0.3058 -0.1596 0.1308
H10 0.2437 -0.2743 0.0311
H11 0.0232 -0.2305 0.1078
H12 0.0906 -0.1063 0.2147
H13 -0.0333 0.0430 -0.1990
H14 0.0674 0.1575 -0.1120
H15 -0.1444 0.2651 -0.1818
H16 -0.1382 0.2551 -0.0057
H17 -0.2706 0.0706 -0.0257

Bonds of each atom but hydrogen, with their lengths:
N1: C2 0.1413, H9 0.1008, H10 0.1009
C2: N1 0.1413, O3 0.1465, H11 0.1086, H12 0.1085
O3: C2 0.1465, C4 0.1335
C4: O3 0.1335, O5 0.1212, C6 0.1505
O5: C4 0.1212
C6: C4 0.1505, C7 0.1519, H13 0.1091, H14 0.1090
C7: C6 0.1519, O8 0.1412, H15 0.1088, H16 0.1094
O8: C7 0.1412, H17 0.0962

Double bond: C4=O5

SMILES: NCOC(=O)CCO